Enthalpies of isomers, computed (gas phase, 298.15 K)

C12H18O (±0.2 kcal/mol)

isomer,enthalpy above the lowest of these (kcal/mol)
CC(C)(C)[C@H]1C=C[C@H]([C@@H]2CO2)C=C1,0.1
CC(C)(C)[C@H]1C=C[C@@H]([C@@H]2CO2)C=C1,0.0

C6H12N6O3S (±0.7 kcal/mol)

isomer,enthalpy above the lowest of these (kcal/mol)
CC(=O)ON(CN)[C@@](N)(O)Cc1nnns1,2.1
CNC(C)(C)C(=O)n1nnc(S(N)(=O)=O)n1,0.0

C8H9NOS (±0.5 kcal/mol)

isomer,enthalpy above the lowest of these (kcal/mol)
Cc1ccc(/C=N/O)c(S)c1,45.8
CC(=O)Nc1cccc(S)c1,1.1
CC(=O)Nc1ccccc1S,0.0
O=Cc1cccc(NCS)c1,19.9

C7H13ClS (±0.4 kcal/mol)

isomer,enthalpy above the lowest of these (kcal/mol)
CS[C@@H]1CCCC[C@H]1Cl,0.0
CS[C@@H](Cl)CCC1CC1,27.3
C=C(C)CC[C@@H](Cl)SC,17.9
SC[C@@H](CCCl)C1CC1,25.4

C7H13O2P (±0.5 kcal/mol)

isomer,enthalpy above the lowest of these (kcal/mol)
C=C(CO/C=C\O)P(C)C,44.1
COC(=O)C[P@@](C)C1CC1,18.4
C=C[C@@H](OC(C)=O)P(C)C,10.6
C#CC[C@@](O)(OC)P(C)C,54.6
CC(=O)OC[P@@H]C1CCC1,24.8
CC(=O)/C=C(\O)CP(C)C,0.0
COC(=O)/C(C)=C/P(C)C,9.4
CC(=O)C[C@@H]1O[C@@H]1P(C)C,30.5

C7H4BrN (±0.4 kcal/mol)

isomer,enthalpy above the lowest of these (kcal/mol)
C#Cc1ccnc(Br)c1,0.3
C#Cc1cnccc1Br,1.7
C#Cc1cc(Br)ccn1,2.1
C#Cc1ccc(Br)nc1,0.0
C#Cc1cccc(Br)n1,0.9
C#Cc1cccnc1Br,0.9
C#Cc1ccc(Br)cn1,2.5

C7H10S2 (±0.19 kcal/mol)

isomer,enthalpy above the lowest of these (kcal/mol)
CS[C@H]1C=C[C@H](S)C=C1,0.1
CS[C@H]1C=C[C@@H](S)C=C1,0.0

C4H6FNO (±0.17 kcal/mol)

isomer,enthalpy above the lowest of these (kcal/mol)
O=CC/N=C/CF,0.0
O=CC/N=C\CF,2.5